# Computed electron affinities of radicals (isolated molecules, 298.15 K, machine-learned potential, ±2 kJ/mol)

| radical | anion | electron affinity (kJ/mol) |
| --- | --- | --- |
| N[C](C(=O)OCC=O)C1CC1 | N[C-](C(=O)OCC=O)C1CC1 | 136 |
| N[C](C(=O)OCCO)C1CC1 | N[C-](C(=O)OCCO)C1CC1 | 143 |
| N[C](C(=O)OCC1CC1)c1ccccc1 | N[C-](C(=O)OCC1CC1)c1ccccc1 | 143 |
| [NH]C(C(=O)OCC1CC1)c1ccccc1 | [NH-]C(C(=O)OCC1CC1)c1ccccc1 | 154 |
| [NH]C(C(=O)OCC=O)C1CC1 | [NH-]C(C(=O)OCC=O)C1CC1 | 162 |
| [NH]C(C(=O)OCCO)c1ccccc1 | [NH-]C(C(=O)OCCO)c1ccccc1 | 170 |
| N[C](C(=O)OCC=O)c1ccccc1 | N[C-](C(=O)OCC=O)c1ccccc1 | 173 |
| [NH]C(C(=O)OCC=O)c1ccccc1 | [NH-]C(C(=O)OCC=O)c1ccccc1 | 173 |
| N[C](C(=O)OCCO)c1ccccc1 | N[C-](C(=O)OCCO)c1ccccc1 | 175 |
| N[C](C(=O)OCC1CC1)C(F)(F)F | N[C-](C(=O)OCC1CC1)C(F)(F)F | 180 |
| [NH]C(C(=O)OCC1CC1)C(F)(F)F | [NH-]C(C(=O)OCC1CC1)C(F)(F)F | 181 |
| [NH]C(C(=O)OCCO)C1CC1 | [NH-]C(C(=O)OCCO)C1CC1 | 203 |
| [NH]C(C(=O)OCCO)C(F)(F)F | [NH-]C(C(=O)OCCO)C(F)(F)F | 204 |
| NC(C(=O)O[CH]C=O)C1CC1 | NC(C(=O)O[CH-]C=O)C1CC1 | 206 |
| N[C](C(=O)OCCO)C(F)(F)F | N[C-](C(=O)OCCO)C(F)(F)F | 208 |
| NC(C(=O)O[CH]C=O)c1ccccc1 | NC(C(=O)O[CH-]C=O)c1ccccc1 | 210 |
| NC(C(=O)OCC[O])C(F)(F)F | NC(C(=O)OCC[O-])C(F)(F)F | 227 |
| NC(C(=O)OCC[O])C1CC1 | NC(C(=O)OCC[O-])C1CC1 | 238 |
| NC(C(=O)OCC[O])c1ccccc1 | NC(C(=O)OCC[O-])c1ccccc1 | 241 |